**Vibrations (computed, gas phase, harmonic)**

**NC(=O)NN[C@H]1CCC[C@@H]1/N=N/c1ccccc1, C12H17N5O**

Vibrational wavenumbers, cm⁻¹: 21, 31, 40, 47, 64, 89, 91, 111, 138, 217, 248, 266, 295, 351, 387, 398, 414, 426, 474, 515, 522, 556, 570, 582, 600, 619, 626, 658, 689, 703, 777, 778, 780, 816, 854, 855, 886, 927, 943, 958, 964, 991, 1003, 1009, 1018, 1036, 1043, 1090, 1097, 1105, 1119, 1132, 1134, 1173, 1182, 1188, 1212, 1220, 1240, 1274, 1280, 1310, 1324, 1331, 1334, 1337, 1349, 1372, 1392, 1434, 1450, 1487, 1495, 1501, 1520, 1523, 1529, 1558, 1601, 1636, 1645, 1782, 3011, 3035, 3051, 3060, 3074, 3105, 3117, 3128, 3185, 3194, 3200, 3208, 3212, 3522, 3560, 3599, 3738
Zero-point energy: 184.0 kcal/mol
Entropy at 298.15 K (vibrations below 60 cm^-1 counted as 60): 553.6 J/(mol K)
Rotational constants (GHz): 0.590, 0.273, 0.200

**OC(O)CCl, C2H5ClO2**

Vibrational wavenumbers, cm⁻¹: 121, 213, 324, 384, 432, 552, 640, 763, 906, 927, 1090, 1111, 1216, 1242, 1325, 1338, 1417, 1465, 1484, 3045, 3109, 3178, 3769, 3838
Zero-point energy: 48.4 kcal/mol
Entropy at 298.15 K (vibrations below 60 cm^-1 counted as 60): 318.1 J/(mol K)
Rotational constants (GHz): 6.662, 2.668, 2.422

**OC[C@H](O)CC1CCC1, C7H14O2**

Vibrational wavenumbers, cm⁻¹: 53, 69, 106, 144, 180, 242, 248, 316, 347, 422, 440, 473, 571, 632, 774, 792, 855, 889, 912, 938, 960, 982, 1007, 1034, 1079, 1097, 1126, 1139, 1166, 1195, 1206, 1229, 1257, 1265, 1271, 1272, 1289, 1306, 1312, 1369, 1384, 1408, 1425, 1455, 1476, 1484, 1492, 1507, 1518, 3006, 3016, 3021, 3037, 3047, 3055, 3069, 3071, 3107, 3109, 3117, 3133, 3814, 3860
Zero-point energy: 129.5 kcal/mol
Entropy at 298.15 K (vibrations below 60 cm^-1 counted as 60): 412.4 J/(mol K)
Rotational constants (GHz): 4.331, 0.690, 0.677

**Cn1ccc(C(N)=O)n1, C5H7N3O**

Vibrational wavenumbers, cm⁻¹: 41, 63, 150, 169, 187, 257, 355, 396, 518, 578, 623, 661, 670, 722, 771, 804, 880, 1004, 1020, 1065, 1090, 1100, 1156, 1207, 1318, 1364, 1400, 1460, 1467, 1489, 1523, 1539, 1555, 1620, 1761, 3065, 3146, 3164, 3264, 3292, 3607, 3753
Zero-point energy: 79.0 kcal/mol
Entropy at 298.15 K (vibrations below 60 cm^-1 counted as 60): 388.5 J/(mol K)
Rotational constants (GHz): 4.085, 1.126, 0.887

**CP(C)[C@H]1CCCC[C@H](O[C@H]2CCCN[C@H]2C#CNO)C1, C16H29N2O2P**

Vibrational wavenumbers, cm⁻¹: 23, 30, 43, 68, 77, 91, 102, 109, 122, 148, 161, 162, 191, 202, 219, 238, 240, 254, 277, 282, 303, 333, 342, 347, 352, 367, 387, 407, 431, 452, 481, 517, 546, 557, 582, 598, 606, 679, 697, 702, 736, 745, 769, 789, 807, 831, 839, 858, 872, 879, 888, 893, 902, 913, 921, 950, 957, 967, 994, 996, 1022, 1037, 1048, 1052, 1065, 1079, 1095, 1113, 1146, 1155, 1158, 1164, 1187, 1213, 1223, 1237, 1245, 1247, 1253, 1286, 1287, 1301, 1314, 1317, 1330, 1332, 1334, 1356, 1367, 1372, 1382, 1385, 1390, 1393, 1394, 1397, 1400, 1406, 1407, 1434, 1463, 1465, 1473, 1478, 1479, 1482, 1484, 1488, 1490, 1492, 1497, 1508, 1509, 1525, 2299, 2896, 2920, 2990, 2993, 3013, 3016, 3021, 3023, 3024, 3030, 3032, 3040, 3052, 3058, 3064, 3066, 3072, 3087, 3093, 3093, 3100, 3108, 3112, 3112, 3125, 3130, 3541, 3542, 3561
Zero-point energy: 276.8 kcal/mol
Entropy at 298.15 K (vibrations below 60 cm^-1 counted as 60): 650.3 J/(mol K)
Rotational constants (GHz): 0.418, 0.202, 0.171

**CP(C)[C@H]1CCCC[C@H](O[C@H]2CCCN[C@@H]2C#CNO)C1, C16H29N2O2P**

Vibrational wavenumbers, cm⁻¹: 27, 47, 50, 64, 69, 74, 84, 119, 141, 144, 161, 164, 184, 206, 210, 219, 229, 240, 263, 277, 280, 292, 308, 335, 338, 360, 373, 402, 431, 443, 454, 464, 491, 502, 524, 565, 585, 613, 690, 729, 730, 741, 782, 801, 826, 835, 851, 862, 872, 875, 890, 896, 906, 926, 944, 958, 965, 978, 998, 1012, 1027, 1042, 1049, 1058, 1066, 1107, 1123, 1133, 1140, 1147, 1153, 1164, 1181, 1193, 1223, 1235, 1238, 1247, 1255, 1285, 1299, 1301, 1308, 1316, 1330, 1331, 1340, 1352, 1357, 1370, 1370, 1378, 1385, 1387, 1389, 1392, 1399, 1404, 1410, 1431, 1466, 1468, 1476, 1481, 1485, 1487, 1489, 1489, 1495, 1497, 1501, 1502, 1504, 1505, 2310, 2986, 2996, 3012, 3016, 3019, 3020, 3024, 3024, 3025, 3026, 3027, 3030, 3034, 3051, 3063, 3069, 3073, 3076, 3078, 3089, 3091, 3095, 3112, 3112, 3132, 3133, 3396, 3518, 3822
Zero-point energy: 276.5 kcal/mol
Entropy at 298.15 K (vibrations below 60 cm^-1 counted as 60): 662.5 J/(mol K)
Rotational constants (GHz): 0.375, 0.183, 0.168